**Bond lengths and angles of C/[N+]([O-])=C/Cc1ccccc1 (calculated, gas phase, atoms numbered as in the SMILES, hydrogens last)**

bond: length (Å)
C1-N2: 1.465
N2-O3: 1.277
N2=C4: 1.305
C4-C5: 1.489
C5-C6: 1.513
C6:C7: 1.392
C7:C8: 1.392
C8:C9: 1.389
C9:C10: 1.392
C10:C11: 1.389
C11:C6: 1.398
C1-H12: 1.085
C1-H13: 1.086
C1-H14: 1.086
C4-H15: 1.078
C5-H16: 1.090
C5-H17: 1.090
C7-H18: 1.083
C8-H19: 1.081
C9-H20: 1.081
C10-H21: 1.081
C11-H22: 1.082

angle: value (degrees)
C1-N2-O3: 114.8
C1-N2-C4: 120.5
O3-N2-C4: 124.7
N2-C4-C5: 120.5
C4-C5-C6: 111.7
C5-C6-C7: 120.8
C5-C6-C11: 120.0
C7-C6-C11: 119.1
C6-C7-C8: 120.6
C7-C8-C9: 120.0
C8-C9-C10: 119.7
C9-C10-C11: 120.4
C10-C11-C6: 120.2